# Calculated conformers (gas phase, atoms numbered as in the SMILES, hydrogens last, from a machine-learned potential, ±0.004 eV)

## CS[C@@H](C)CCBr

conformer: shape | ΔE (eV)
1: C1-S2-C3-C4 75°; S2-C3-C5-C6 66°; C3-C5-C6-Br7 65° | 0.000
2: C1-S2-C3-C4 -60°; S2-C3-C5-C6 59°; C3-C5-C6-Br7 65° | 0.015
3: C1-S2-C3-C4 163°; S2-C3-C5-C6 174°; C3-C5-C6-Br7 -63° | 0.032
4: C1-S2-C3-C4 69°; S2-C3-C5-C6 64°; C3-C5-C6-Br7 175° | 0.038
5: C1-S2-C3-C4 69°; S2-C3-C5-C6 176°; C3-C5-C6-Br7 -176° | 0.075

## CS[C@@H](C)CCC#N

1: C1-S2-C3-C4 75°; S2-C3-C5-C6 64°; C3-C5-C6-C7 58° | 0.000
2: C1-S2-C3-C4 -59°; S2-C3-C5-C6 60°; C3-C5-C6-C7 62° | 0.022
3: C1-S2-C3-C4 -64°; S2-C3-C5-C6 58°; C3-C5-C6-C7 180° | 0.035
4: C1-S2-C3-C4 70°; S2-C3-C5-C6 65°; C3-C5-C6-C7 176° | 0.038
5: C1-S2-C3-C4 164°; S2-C3-C5-C6 173°; C3-C5-C6-C7 -60° | 0.041